Geometry (computed, isolated molecules, Å, at the energy minimum):

41
C13H19F3N2O2S2
N -0.610 0.385 -1.242
C -1.170 1.536 -1.965
F 0.397 2.286 0.824
H 0.736 1.891 -2.827
O -0.646 -1.764 3.170
S -0.563 2.771 -4.641
H 1.316 -0.526 -3.072
C 0.555 -1.279 3.703
H -1.378 0.267 -4.254
O 2.160 -0.773 5.772
F 2.230 1.881 1.855
N 1.826 -2.124 5.647
H -0.154 -1.637 -1.423
H -1.608 1.131 0.414
C 0.269 -0.706 -3.324
C 0.970 1.470 1.720
H -1.145 2.396 -1.296
H -2.248 -0.406 -0.153
H -1.462 0.107 2.843
S 1.852 -1.039 2.429
F 0.349 1.691 2.890
H 0.402 -0.329 4.216
C -0.322 0.477 -4.055
H -0.164 0.892 -6.261
H 1.469 -0.014 0.346
H 0.759 -3.344 4.474
H -1.588 -1.152 -2.327
C -0.285 1.708 -3.169
H 0.206 -1.635 -3.893
H 1.289 1.316 -5.305
C -0.474 -0.596 1.034
C -0.566 -0.844 -2.045
H 2.722 -0.769 6.549
C 0.914 0.012 1.285
C -1.317 0.162 0.010
C -1.277 -0.829 2.308
C 0.205 1.212 -5.291
H -2.237 -1.274 2.051
H -2.212 1.365 -2.280
C 1.063 -2.321 4.646
H -0.262 -1.593 0.641
SMILES: O/N=C\[C@@H]1OC[C@@H](CN2CC[C@@H]3CS[C@H]3C2)[C@@H](C(F)(F)F)S1